# Computed conformers (isolated molecules, atoms numbered as in the SMILES, hydrogens last, ±0.4 kJ/mol)

## NS(=O)(=O)[C@H]1CC[C@H]1[C@@H](C=O)Cc1c(C(F)(F)F)n[nH]c1Cl

conformer: shape, relative energy (kJ/mol)
1: H23-N1-S2-O3 172°; N1-S2-C5-C6 173°; C7-C8-C9-C10 165°; C8-C9-C10-O11 28°; C8-C9-C12-C13 65°; hydrogen bond N1-H···O11 2.02 Å, 0.00
2: H23-N1-S2-O3 -8°; N1-S2-C5-C6 75°; C7-C8-C9-C10 175°; C8-C9-C10-O11 34°; C8-C9-C12-C13 -179°, 0.12
3: H23-N1-S2-O3 -134°; N1-S2-C5-C6 73°; C7-C8-C9-C10 178°; C8-C9-C10-O11 14°; C8-C9-C12-C13 170°, 0.18
4: H23-N1-S2-O3 143°; N1-S2-C5-C6 -48°; C7-C8-C9-C10 171°; C8-C9-C10-O11 -136°; C8-C9-C12-C13 170°; hydrogen bond N1-H···O11 2.14 Å, 0.97
5: H23-N1-S2-O3 152°; N1-S2-C5-C6 -170°; C7-C8-C9-C10 -180°; C8-C9-C10-O11 11°; C8-C9-C12-C13 172°, 4.08

## NS(=O)(=O)[C@H]1CC[C@@H]1[C@H](C=O)Cc1c(C(F)(F)F)n[nH]c1Cl

1: H23-N1-S2-O3 -7°; N1-S2-C5-C6 66°; C7-C8-C9-C10 70°; C8-C9-C10-O11 -128°; C8-C9-C12-C13 -74°, 0.00
2: H23-N1-S2-O3 132°; N1-S2-C5-C6 -56°; C7-C8-C9-C10 -65°; C8-C9-C10-O11 7°; C8-C9-C12-C13 -71°, 4.06
3: H23-N1-S2-O3 148°; N1-S2-C5-C6 -167°; C7-C8-C9-C10 -169°; C8-C9-C10-O11 117°; C8-C9-C12-C13 -171°, 6.49
4: H23-N1-S2-O3 0°; N1-S2-C5-C6 -167°; C7-C8-C9-C10 66°; C8-C9-C10-O11 4°; C8-C9-C12-C13 -84°, 6.49
5: H23-N1-S2-O3 -8°; N1-S2-C5-C6 74°; C7-C8-C9-C10 -48°; C8-C9-C10-O11 -108°; C8-C9-C12-C13 -50°, 7.79

## Sc1ccc(Oc2ccccc2)s1

1: H14-S1-C2-C3 -106°; C4-C5-O6-C7 -126°; C5-O6-C7-C8 -157°, 0.00
2: H14-S1-C2-C3 -103°; C4-C5-O6-C7 97°; C5-O6-C7-C8 176°, 0.13
3: H14-S1-C2-C3 -103°; C4-C5-O6-C7 12°; C5-O6-C7-C8 -112°, 2.74

## C=C[C@H](N/C=C/[SiH3])c1cccs1

1: C1-C2-C3-N4 119°; C2-C3-N4-C5 166°; C3-N4-C5-C6 -6°; C2-C3-C8-C9 94°, 0.00
2: C1-C2-C3-N4 -131°; C2-C3-N4-C5 79°; C3-N4-C5-C6 -13°; C2-C3-C8-C9 -118°, 1.77
3: C1-C2-C3-N4 -11°; C2-C3-N4-C5 166°; C3-N4-C5-C6 -16°; C2-C3-C8-C9 -123°, 2.57
4: C1-C2-C3-N4 -118°; C2-C3-N4-C5 177°; C3-N4-C5-C6 -153°; C2-C3-C8-C9 -101°, 2.61
5: C1-C2-C3-N4 -123°; C2-C3-N4-C5 -60°; C3-N4-C5-C6 -17°; C2-C3-C8-C9 -21°, 5.12

## C=C[C@H](N/C=C\[SiH3])c1cccs1

1: C1-C2-C3-N4 118°; C2-C3-N4-C5 167°; C3-N4-C5-C6 153°; C2-C3-C8-C9 101°, 0.00
2: C1-C2-C3-N4 -120°; C2-C3-N4-C5 176°; C3-N4-C5-C6 -152°; C2-C3-C8-C9 -100°, 0.23
3: C1-C2-C3-N4 -125°; C2-C3-N4-C5 62°; C3-N4-C5-C6 152°; C2-C3-C8-C9 83°, 2.55
4: C1-C2-C3-N4 -120°; C2-C3-N4-C5 175°; C3-N4-C5-C6 -151°; C2-C3-C8-C9 86°, 2.70
5: C1-C2-C3-N4 -122°; C2-C3-N4-C5 -61°; C3-N4-C5-C6 153°; C2-C3-C8-C9 156°, 4.65

## OC(O)(Cc1ccc(F)cc1)c1ccccc1

1: H18-O1-C2-O3 -66°; O1-C2-O3-H19 -57°; O1-C2-C4-C5 -53°; C2-C4-C5-C6 96°; O1-C2-C12-C13 158°, 0.00
2: H18-O1-C2-O3 65°; O1-C2-O3-H19 58°; O1-C2-C4-C5 65°; C2-C4-C5-C6 -81°; O1-C2-C12-C13 -33°, 2.12
3: H18-O1-C2-O3 -64°; O1-C2-O3-H19 -55°; O1-C2-C4-C5 -178°; C2-C4-C5-C6 -86°; O1-C2-C12-C13 -145°, 3.56